**Computed enthalpies of isomers (gas phase, 298.15 K)**

**C13H17N3O (±0.03 eV)**

| isomer | relative enthalpy (eV) |
| --- | --- |
| CC(=O)Nc1ccc2nc(C(C)(C)C)[nH]c2c1 | 0.000 |
| O=C(NC1CC1)N[C@@H]1CCc2ccccc2N1 | 1.143 |
| CC(C)(C)c1cnc(OCc2ccncc2)[nH]1 | 1.508 |
| CC(=O)N[C@@H]1CC[C@H](/C=C/c2cnccn2)C1 | 1.536 |
| O=C(NC1CCCCC1)c1ncc2c(n1)CC2 | 1.802 |
| CNc1ccc(NC(C)=O)c(/N=C/C2CC2)c1 | 2.123 |
| CO/C(Cc1ccc(C#N)cc1)=N/CN(C)C | 2.497 |
| CO/C(CN(C)C)=N/Cc1ccc(C#N)cc1 | 2.600 |
| CC(=O)N[C@@H]1CNCC[C@H]1C#Cn1cccc1 | 3.137 |
| O=C(C[C@@H]1CC[C@H]2CC[C@H]2C1)c1ccnnn1 | 3.912 |

**C2H4N2O3 (±0.007 eV)**

| isomer | relative enthalpy (eV) |
| --- | --- |
| O=[N+]([O-])[C@@H]1N[C@H]1O | 0.000 |
| O=[N+]([O-])[C@@H]1N[C@@H]1O | 0.057 |

**C4H12N2O2SSi (±0.02 eV)**

| isomer | relative enthalpy (eV) |
| --- | --- |
| C[S@@](=O)[C@H](N)C(=O)NC[SiH3] | 0.000 |
| C[S@@](=O)CNC(=O)[C@H](N)[SiH3] | 0.114 |

**C12H20N2OS (±0.011 eV)**

| isomer | relative enthalpy (eV) |
| --- | --- |
| NC(=O)[C@@H]1N[C@@H]2SC[C@@H]2[C@@H]1CC1CCCC1 | 0.000 |
| NC(=O)[C@@H]1N[C@H]2SC[C@@H]2[C@H]1CC1CCCC1 | 0.858 |
| NC(=O)[C@@H]1N[C@@H]2SC[C@H]2[C@H]1CC1CCCC1 | 0.858 |
| NC(=O)[C@@H]1N[C@H]2SC[C@@H]2[C@@H]1CC1CCCC1 | 0.981 |

**C15H16BF3N2O3 (±0.015 eV)**

| isomer | relative enthalpy (eV) |
| --- | --- |
| C#COB(O)[C@@H]1C[C@@](C#C)(C#N)[C@H]2[C@H](C(F)(F)F)CNC[C@@]21OC | 0.000 |
| C#COB(O)[C@@H]1C[C@@](C#C)(C#N)[C@@H]2[C@@H](C(F)(F)F)CNC[C@]12OC | 0.061 |
| C#COB(O)[C@@H]1C[C@@](C#C)(C#N)[C@H]2[C@@H](C(F)(F)F)CNC[C@@]21OC | 0.214 |
| C#COB(O)[C@@H]1C[C@@](C#C)(C#N)[C@@H]2[C@H](C(F)(F)F)CNC[C@@]12OC | 0.464 |

**C11H16O (±0.01 eV)**

| isomer | relative enthalpy (eV) |
| --- | --- |
| COC[C@H]1C=C[C@H](C2CC2)C=C1 | 0.000 |
| COC[C@H]1C=C[C@@H](C2CC2)C=C1 | 0.001 |